Reaction energies, computed (isolated molecules, 298.15 K, ±0.8 kcal/mol)

reaction: reaction enthalpy (kcal/mol), Gibbs energy of reaction (kcal/mol), log10 K
- Oc1ncoc1Cl + O[N+](=O)[O-] -> O=[N+]([O-])c1nc(O)c(Cl)o1 + O: -18.5, -17.3, 12.7
- OB(O)c1cc(-c2cccs2)[nH]n1 + O[N+](=O)[O-] -> O=[N+]([O-])c1csc(-c2cc(B(O)O)n[nH]2)c1 + O: -28.2, -26.6, 19.5